**Calculated geometry (isolated molecules, Å, at the energy minimum)**

c1nnnc2c1[C@@H]1CCC[C@H]21, C8H9N3:

Rotational constants (GHz): 2.496, 0.969, 0.827

20
C8H9N3
C -0.37 1.30 2.18
N 0.74 1.95 2.60
N 1.76 2.21 1.80
N 1.77 1.85 0.49
C 0.68 1.22 0.09
C -0.42 0.91 0.87
C -1.14 0.22 -0.28
C -1.16 -1.31 -0.21
C 0.29 -1.73 -0.46
C 0.77 -0.76 -1.55
C 0.14 0.58 -1.17
H -1.12 1.14 2.93
H -2.09 0.66 -0.57
H -1.56 -1.69 0.74
H -1.79 -1.69 -1.01
H 0.89 -1.59 0.45
H 0.39 -2.77 -0.76
H 1.85 -0.70 -1.62
H 0.38 -1.07 -2.52
H -0.02 1.26 -2.00

CO[C@@H]1CCCC[C@@H]1C(C)C, C10H20O:

Rotational constants (GHz): 1.208, 1.072, 0.689

31
C10H20O
C 1.55 2.66 -0.23
O 0.27 2.23 0.18
C -0.22 1.13 -0.58
C -1.71 1.05 -0.33
C -2.36 -0.02 -1.21
C -1.65 -1.37 -1.07
C -0.15 -1.21 -1.31
C 0.49 -0.22 -0.33
C 0.46 -0.71 1.14
C 0.89 -2.17 1.24
C 1.37 0.12 2.04
H 2.33 1.94 0.01
H 1.75 3.59 0.29
H 1.57 2.85 -1.31
H -0.07 1.36 -1.64
H -2.15 2.02 -0.52
H -1.89 0.83 0.73
H -3.42 -0.11 -0.97
H -2.30 0.30 -2.25
H -1.83 -1.77 -0.07
H -2.07 -2.08 -1.78
H 0.35 -2.17 -1.26
H -0.00 -0.83 -2.33
H 1.54 -0.11 -0.61
H -0.56 -0.63 1.52
H 1.86 -2.32 0.78
H 0.18 -2.85 0.77
H 0.97 -2.46 2.29
H 1.07 1.17 2.07
H 1.35 -0.27 3.06
H 2.40 0.07 1.69

Cc1c(CCO)ccc2ccc(SCC(=O)O)cc12, C15H16O3S:

Rotational constants (GHz): 0.560, 0.205, 0.160

35
C15H16O3S
C -0.22 -1.61 -0.92
C 0.48 -0.97 0.25
C 1.58 -1.53 0.86
C 2.23 -2.81 0.41
C 3.41 -2.55 -0.52
O 3.02 -1.90 -1.72
C 2.20 -0.86 1.95
C 1.73 0.33 2.42
C 0.59 0.93 1.83
C 0.07 2.16 2.30
C -1.03 2.72 1.73
C -1.68 2.07 0.64
S -3.09 2.92 0.01
C -3.82 1.72 -1.12
C -3.14 1.66 -2.46
O -2.44 0.76 -2.84
O -3.39 2.75 -3.20
C -1.19 0.88 0.16
C -0.04 0.27 0.74
H 0.31 -2.47 -1.30
H -0.33 -0.91 -1.75
H -1.23 -1.93 -0.64
H 1.52 -3.47 -0.09
H 2.60 -3.35 1.29
H 3.86 -3.49 -0.83
H 4.17 -1.96 0.01
H 2.62 -1.06 -1.48
H 3.07 -1.32 2.41
H 2.21 0.83 3.26
H 0.56 2.65 3.13
H -1.43 3.66 2.10
H -3.83 0.73 -0.67
H -4.85 2.07 -1.26
H -2.90 2.65 -4.02
H -1.65 0.40 -0.68

C#CN1CCC(C)CC1, C8H13N:

Rotational constants (GHz): 4.420, 0.964, 0.831

22
C8H13N
C 0.89 1.70 -3.55
C 0.57 1.11 -2.55
N 0.21 0.45 -1.43
C 1.33 -0.14 -0.69
C 0.80 -1.09 0.38
C -0.18 -0.39 1.31
C -0.73 -1.35 2.35
C -1.29 0.25 0.49
C -0.73 1.18 -0.57
H 1.16 2.18 -4.46
H 1.96 -0.66 -1.40
H 1.93 0.65 -0.22
H 0.29 -1.92 -0.11
H 1.64 -1.49 0.94
H 0.37 0.41 1.83
H -1.42 -0.84 3.03
H 0.06 -1.80 2.94
H -1.29 -2.15 1.87
H -1.96 0.82 1.14
H -1.87 -0.53 0.01
H -1.52 1.58 -1.21
H -0.22 2.03 -0.10

COC(=O)[C@@H]1CC[C@@]2(C)NCC[C@@H]2[C@@H](NC(C)=O)C1, C14H24N2O3:

Rotational constants (GHz): 0.434, 0.304, 0.200

43
C14H24N2O3
C 4.25 -1.41 -2.20
O 3.18 -1.12 -1.30
C 2.01 -1.71 -1.61
O 1.88 -2.45 -2.55
C 0.92 -1.28 -0.66
C -0.18 -2.35 -0.63
C -1.15 -2.23 0.54
C -1.91 -0.91 0.69
C -2.80 -0.62 -0.51
N -2.68 -0.99 1.94
C -3.07 0.37 2.31
C -1.86 1.22 1.88
C -0.98 0.26 1.05
C -0.26 0.98 -0.10
N 0.71 1.87 0.52
C 1.22 2.94 -0.15
C 2.28 3.73 0.58
O 0.84 3.25 -1.27
C 0.41 0.08 -1.15
H 4.01 -1.05 -3.20
H 4.43 -2.48 -2.25
H 5.12 -0.89 -1.81
H 1.38 -1.17 0.32
H -0.71 -2.32 -1.58
H 0.29 -3.33 -0.58
H -0.61 -2.39 1.48
H -1.88 -3.03 0.47
H -3.35 0.32 -0.37
H -3.53 -1.42 -0.62
H -2.25 -0.54 -1.44
H -3.48 -1.60 1.84
H -3.97 0.72 1.80
H -3.25 0.43 3.38
H -1.32 1.61 2.74
H -2.17 2.07 1.28
H -0.21 -0.16 1.71
H -0.97 1.62 -0.62
H 1.10 1.63 1.41
H 3.22 3.59 0.06
H 2.02 4.78 0.53
H 2.39 3.43 1.62
H -0.28 -0.10 -1.98
H 1.23 0.66 -1.57